Computed heats of reaction (gas phase, 298.15 K, machine-learned potential, ±0.6 kcal/mol)

| reaction | ΔH (kcal/mol) | ΔG (kcal/mol) |
| --- | --- | --- |
| OCCC(S)=NO = O=CCC(S)=NO + hydrogen ([H][H]) | 19.3 | 9.8 |
| OCCC(S)=NO + hydrogen ([H][H]) = OCCC(S)NO | -10.4 | -1.7 |
| OCCC(S)=NO + methane (C) = CC(S)=NO + ethanol (CCO) | 3.0 | 0.3 |
| OCCC(S)=NO + chlorine (ClCl) = ON=C(S)CC(O)Cl + hydrogen chloride (Cl) | -33.8 | -32.9 |
| CC(N)(O)Cl + water (O) = CC(N)(O)O + hydrogen chloride (Cl) | -1.4 | -0.6 |
| CC(N)(O)Cl + methane (C) = ethane (CC) + NC(O)Cl | 8.0 | 6.8 |
| CC(N)(O)Cl = C=C(N)O + hydrogen chloride (Cl) | 16.2 | 5.4 |
| CC(N)(O)Cl + chlorine (ClCl) = NC(O)(Cl)CCl + hydrogen chloride (Cl) | -26.3 | -25.6 |
| NCSSCB(O)O + hydrogen ([H][H]) = NCS + OB(O)CS | -3.3 | -7.4 |
| NCSSCB(O)O + chlorine (ClCl) = NCSSC(Cl)B(O)O + hydrogen chloride (Cl) | -26.9 | -26.3 |
| NCSSCB(O)O + chlorine (ClCl) = NC(Cl)SSCB(O)O + hydrogen chloride (Cl) | -29.5 | -28.8 |
| O=CCCC(=O)CCl + hydrogen cyanide (C#N) = N#CC(O)(CCl)CCC=O | -12.2 | 0.1 |
| O=CCCC(=O)CCl + methane (C) = CC(=O)CCl + propanal (CCC=O) | 4.1 | 1.3 |
| O=CCCC(=O)CCl + methane (C) = acetaldehyde (CC=O) + CCC(=O)CCl | 4.0 | 1.4 |
| O=CCCC(=O)CCl + water (O) = O=C(CCl)CCC(O)O | -6.8 | 4.9 |
| COC=CN(C)CBr + water (O) = COC(O)CN(C)CBr | -13.8 | -2.2 |
| COC=CN(C)CBr + chlorine (ClCl) = COC=CN(C)C(Cl)Br + hydrogen chloride (Cl) | -25.1 | -24.3 |
| COC=CN(C)CBr + hydrogen chloride (Cl) = COC(Cl)CN(C)CBr | -16.5 | -5.8 |
| COC=CN(C)CBr + hydrogen ([H][H]) = COCCN(C)CBr | -25.8 | -17.3 |
| CCCOC(=O)C(N)F + methane (C) = propane (CCC) + COC(=O)C(N)F | 5.7 | 4.0 |
| CCCOC(=O)C(N)F + chlorine (ClCl) = NC(F)C(=O)OCCCCl + hydrogen chloride (Cl) | -27.7 | -27.0 |
| CCCOC(=O)C(N)F + methane (C) = CCCOC(C)=O + NCF | 0.8 | -2.0 |
| CCCOC(=O)C(N)F + chlorine (ClCl) = CCCOC(=O)C(N)(F)Cl + hydrogen chloride (Cl) | -28.7 | -27.9 |
| O=CCC#CC[N+](=O)[O-] + hydrogen cyanide (C#N) = N#CC(O)CC#CC[N+](=O)[O-] | -16.5 | -4.3 |
| O=CCC#CC[N+](=O)[O-] + 3 hydrogen ([H][H]) = NCC#CCC=O + 2 water (O) | -107.5 | -104.3 |
| O=CCC#CC[N+](=O)[O-] + hydrogen peroxide (OO) = O=C(O)CC#CC[N+](=O)[O-] + water (O) | -88.3 | -86.7 |
| O=CCC#CC[N+](=O)[O-] + chlorine (ClCl) = O=CCC#CC(Cl)[N+](=O)[O-] + hydrogen chloride (Cl) | -21.9 | -21.3 |
| C=NCC(N)=O + methane (C) = C=NCC + formamide (NC=O) | 9.3 | 7.2 |
| C=NCC(N)=O + methane (C) = C=NC + acetamide (CC(N)=O) | 5.0 | 2.0 |
| C=NCC(N)=O + water (O) = C=NCC(=O)O + ammonia (N) | 3.9 | 4.3 |
| C=NCC(N)=O + hydrogen ([H][H]) = CNCC(N)=O | -24.0 | -15.2 |
| CC(=O)N(C)CC1CO1 + water (O) = CC(=O)N(C)CC(O)CO | -25.8 | -14.3 |
| CC(=O)N(C)CC1CO1 + methane (C) = CC(=O)N(C)C + methyloxirane (CC1CO1) | 4.6 | 1.8 |
| CC(=O)N(C)CC1CO1 + water (O) = acetic acid (CC(=O)O) + CNCC1CO1 | 5.4 | 3.8 |
| CC(=O)N(C)CC1CO1 + chlorine (ClCl) = CC(=O)N(C)C(Cl)C1CO1 + hydrogen chloride (Cl) | -29.9 | -29.1 |
| CP(C)CPCO = CP(C)CPC=O + hydrogen ([H][H]) | 19.4 | 10.6 |
| CP(C)CPCO + chlorine (ClCl) = CP(C)CPC(O)Cl + hydrogen chloride (Cl) | -32.5 | -31.7 |
| CP(C)CPCO + chlorine (ClCl) = CP(CCl)CPCO + hydrogen chloride (Cl) | -24.5 | -24.7 |
| N#CCC(Cl)CCS + methane (C) = CCC#N + SCCCCl | 3.9 | 1.6 |
| N#CCC(Cl)CCS = N#CC=CCCS + hydrogen chloride (Cl) | 14.4 | 3.2 |
| N#CCC(Cl)CCS + chlorine (ClCl) = N#CC(Cl)C(Cl)CCS + hydrogen chloride (Cl) | -21.7 | -21.4 |
| N#CCC(Cl)CCS = N#CCC=CCS + hydrogen chloride (Cl) | 15.4 | 4.2 |
| CC(C)CCCCO = CC(C)CCCC=O + hydrogen ([H][H]) | 16.1 | 7.4 |
| CC(C)CCCCO + chlorine (ClCl) = CC(C)(Cl)CCCCO + hydrogen chloride (Cl) | -33.6 | -32.2 |
| CC(C)CCCCO = C=CCCC(C)C + water (O) | 8.0 | -2.9 |
| CC(C)CCCCO + chlorine (ClCl) = CC(C)CCCC(O)Cl + hydrogen chloride (Cl) | -35.0 | -33.8 |